Computed conformers (gas phase, atoms numbered as in the SMILES, hydrogens last, ±0.004 eV)

**CC(=O)[C@H]1[C@H](C)[C@H]1/C(COC(F)F)=N\O**

| conformer | shape | relative energy (eV) |
| --- | --- | --- |
| 1 | C1-C2-C4-C5 154°; C5-C7-C8-C9 -26°; C7-C8-C9-O10 -55°; C8-C9-O10-C11 169°; C9-O10-C11-F12 172° | 0.000 |
| 2 | C1-C2-C4-C5 154°; C5-C7-C8-C9 -28°; C7-C8-C9-O10 -56°; C8-C9-O10-C11 178°; C9-O10-C11-F12 -71° | 0.001 |
| 3 | C1-C2-C4-C5 156°; C5-C7-C8-C9 -27°; C7-C8-C9-O10 -52°; C8-C9-O10-C11 165°; C9-O10-C11-F12 -171° | 0.004 |
| 4 | C1-C2-C4-C5 153°; C5-C7-C8-C9 -35°; C7-C8-C9-O10 179°; C8-C9-O10-C11 -80°; C9-O10-C11-F12 167° | 0.054 |

**CC(=O)[C@H]1[C@H](C)[C@@H]1/C(COC(F)F)=N\O**

| conformer | shape | relative energy (eV) |
| --- | --- | --- |
| 1 | C1-C2-C4-C5 153°; C5-C7-C8-C9 59°; C7-C8-C9-O10 53°; C8-C9-O10-C11 -156°; C9-O10-C11-F12 -55° | 0.000 |
| 2 | C1-C2-C4-C5 139°; C5-C7-C8-C9 -101°; C7-C8-C9-O10 76°; C8-C9-O10-C11 83°; C9-O10-C11-F12 77° | 0.004 |
| 3 | C1-C2-C4-C5 154°; C5-C7-C8-C9 -84°; C7-C8-C9-O10 -54°; C8-C9-O10-C11 -71°; C9-O10-C11-F12 169° | 0.010 |
| 4 | C1-C2-C4-C5 155°; C5-C7-C8-C9 -84°; C7-C8-C9-O10 -54°; C8-C9-O10-C11 -66°; C9-O10-C11-F12 86° | 0.021 |
| 5 | C1-C2-C4-C5 147°; C5-C7-C8-C9 -99°; C7-C8-C9-O10 -83°; C8-C9-O10-C11 87°; C9-O10-C11-F12 -70° | 0.042 |